## Calculated enthalpies of isomers (gas phase, 298.15 K)

### C18H30NO3PS (±0.015 eV)

| isomer | relative enthalpy (eV) |
| --- | --- |
| CP(C)n1ccc2c1CC[C@@H]2S(=O)(=O)[C@H]1COC[C@H](C(C)(C)C)C1 | 0.108 |
| CP(C)n1ccc2c1CC[C@@H]2S(=O)(=O)[C@H]1COC[C@@H](C(C)(C)C)C1 | 0.000 |
| CP(C)n1ccc2c1CC[C@@H]2S(=O)(=O)[C@@H]1COC[C@@H](C(C)(C)C)C1 | 0.152 |
| CP(C)n1ccc2c1CC[C@@H]2S(=O)(=O)[C@@H]1COC[C@H](C(C)(C)C)C1 | 0.005 |

### C9H13ClF2OS (±0.01 eV)

| isomer | relative enthalpy (eV) |
| --- | --- |
| O=C(CC(F)F)[C@@H]1CC[C@H](Cl)CSC1 | 0.000 |
| O=C(CC(F)F)[C@@H]1CC[C@@H](Cl)CSC1 | 0.001 |

### C8H12O3 (±0.009 eV)

| isomer | relative enthalpy (eV) |
| --- | --- |
| CC[C@@H]1C[C@@H](C(C)=O)OC1=O | 0.005 |
| CC[C@@H]1C[C@H](C(C)=O)OC1=O | 0.000 |

### C8H12FNO3 (±0.01 eV)

| isomer | relative enthalpy (eV) |
| --- | --- |
| O=[N+]([O-])[C@@H]1[C@@H](O)C[C@H]2CCC[C@]21F | 0.009 |
| O=[N+]([O-])[C@@H]1[C@@H](O)C[C@H]2CCC[C@@]21F | 0.395 |
| O=[N+]([O-])[C@@H]1[C@H](O)C[C@@H]2CCC[C@@]21F | 0.016 |
| O=[N+]([O-])[C@@H]1[C@@H](O)C[C@@H]2CCC[C@@]21F | 0.000 |

### C18H18N2OS3 (±0.04 eV)

| isomer | relative enthalpy (eV) |
| --- | --- |
| C#C[C@@H](c1cc(C)cc(C#N)c1)[C@H](CO)c1sncc1SCSC | 1.833 |
| CCOc1cccc(SCc2cccc3ncnc(SCS)c23)c1 | 0.000 |

### C16H24OSi (±0.012 eV)

| isomer | relative enthalpy (eV) |
| --- | --- |
| C=C[C@@H](Cc1ccccc1)OC/C=C\[Si](C)(C)C | 0.058 |
| C=C[C@@H](Cc1ccccc1)OC/C=C/[Si](C)(C)C | 0.000 |